Bonds broken and formed (calculated, gas phase, 298.15 K, bond dissociation enthalpies in kJ/mol, machine-learned potential, ±3 kJ/mol)

NCOC(=O)c1cccc(C(N)=O)c1 + chlorine, ClCl -> hydrogen chloride, Cl + NCOC(=O)c1cc(Cl)cc(C(N)=O)c1
Broken: H-C in NCOC(=O)c1cccc(C(N)=O)c1 473.6, Cl-Cl in chlorine, ClCl 242.0
Formed: H-Cl in hydrogen chloride, Cl 431.1, C-Cl in NCOC(=O)c1cc(Cl)cc(C(N)=O)c1 399.0
ΔH = 715.6 - 830.1 = -114.5 kJ/mol